Calculated positions (Å), relaxed positions (Å), forces (eV/Å, ±0.009) and work on the way back, half of force times distance (eV), distorted molecules. Atoms in the order of the SMILES, hydrogens last

**CC/N=C/C=C/N**

17
positions, relaxed positions, forces, work
C -0.140 2.934 1.277 -0.139 2.868 1.317 -0.339 -5.447 2.172 0.223
C -0.581 2.133 0.080 -0.544 2.154 0.039 2.780 0.333 -2.386 0.104
N 0.435 0.918 -0.219 0.355 1.048 -0.228 -0.948 8.176 1.825 0.561
C -0.175 -0.117 -0.322 -0.166 -0.113 -0.311 -1.559 -5.317 -0.857 -0.022
C 0.711 -1.227 -0.564 0.619 -1.301 -0.561 -8.419 -5.372 0.428 0.587
C 0.018 -2.501 -0.623 0.038 -2.510 -0.644 9.889 4.498 -0.420 0.083
N 0.648 -3.655 -0.893 0.675 -3.692 -0.957 5.457 0.244 -0.868 0.097
H -0.706 3.715 1.565 -0.772 3.738 1.489 -2.000 2.919 0.193 0.092
H -0.319 2.207 2.196 -0.227 2.201 2.173 0.696 1.246 -1.455 0.045
H 0.879 3.165 1.283 0.896 3.197 1.249 1.447 0.355 -0.272 0.023
H -1.607 1.799 0.054 -1.589 1.819 0.103 -0.262 -0.253 0.394 0.005
H -0.430 2.794 -0.815 -0.472 2.850 -0.801 -0.312 -0.583 0.496 -0.006
H -1.296 -0.345 -0.288 -1.249 -0.260 -0.192 1.237 0.645 0.143 0.063
H 1.664 -1.051 -0.710 1.687 -1.177 -0.686 4.574 0.450 -0.568 0.017
H -0.918 -2.615 -0.573 -1.034 -2.599 -0.518 -7.162 -0.194 0.652 0.432
H 0.269 -4.482 -0.658 0.245 -4.532 -0.613 -2.168 -3.027 0.853 0.121
H 1.727 -3.817 -0.791 1.676 -3.693 -0.859 -2.913 1.328 -0.328 0.168

Sum of the work: 2.592 eV. Energy above the relaxed shape: 2.589 eV

**CC(C)[C@@H]1C(=O)OC[C@H]1[C@H]1CO1**

26
positions, relaxed positions, forces, work
C -0.310 -2.216 0.710 -0.373 -2.163 0.679 -7.409 2.729 -4.368 0.373
C 0.380 -1.056 1.001 0.557 -1.042 1.125 8.844 0.663 6.132 1.168
C 1.795 -1.105 0.265 1.905 -1.137 0.419 3.120 -0.640 6.988 0.720
C -0.158 0.251 1.119 -0.069 0.341 0.954 -0.956 5.495 -4.925 0.611
C -1.354 0.580 1.884 -1.246 0.558 1.895 -1.536 -5.296 8.779 0.024
O -1.528 0.019 3.074 -1.403 0.101 2.988 0.869 2.703 -5.199 0.389
O -2.316 1.302 1.404 -2.151 1.382 1.314 0.012 1.435 -2.568 0.174
C -1.803 1.758 0.099 -1.677 1.799 0.026 2.218 0.096 -0.252 0.151
C -0.770 0.693 -0.342 -0.657 0.742 -0.398 0.553 2.905 0.016 0.102
C 0.104 1.366 -1.441 0.321 1.285 -1.395 6.303 0.643 -0.561 0.645
C 0.712 0.484 -2.745 0.695 0.548 -2.598 -6.711 4.579 8.021 0.793
O -0.135 1.778 -2.756 -0.237 1.630 -2.667 -2.745 -2.178 0.187 0.309
H -0.584 -2.126 -0.452 -0.505 -2.166 -0.404 0.525 -1.017 2.122 0.092
H 0.121 -3.052 0.971 0.046 -3.129 0.958 2.270 -4.293 1.013 0.074
H -1.289 -2.076 1.221 -1.354 -2.079 1.147 0.246 -0.892 -0.274 0.003
H 0.807 -1.195 2.235 0.719 -1.153 2.200 -1.174 0.088 -2.941 0.105
H 1.740 -0.945 -0.713 1.790 -1.043 -0.661 -0.184 0.159 -4.165 -0.121
H 2.635 -0.292 0.698 2.586 -0.354 0.755 -2.496 -1.790 -1.005 0.088
H 2.359 -2.161 0.624 2.373 -2.099 0.619 -1.732 2.652 -1.505 0.074
H 0.523 1.158 1.323 0.674 1.097 1.243 -0.144 -1.801 0.000 0.044
H -2.481 1.968 -0.717 -2.529 1.871 -0.640 -0.928 -0.041 0.665 0.050
H -1.133 2.653 0.255 -1.210 2.781 0.125 -1.136 -0.431 0.152 0.006
H -1.149 -0.136 -0.819 -1.192 -0.101 -0.841 -1.507 -1.900 -0.708 0.007
H 0.982 2.203 -1.055 1.020 2.023 -1.011 -2.416 -2.591 -0.256 0.182
H 1.408 0.878 -3.176 1.651 0.738 -3.068 8.744 3.071 -4.117 0.625
H 0.372 -0.405 -2.944 0.266 -0.432 -2.766 -2.632 -4.348 -1.231 0.089

Sum of the work: 6.776 eV. Energy above the relaxed shape: 7.260 eV

**C[Si](C)(C)COC[N+](=O)[O-]**

23
positions, relaxed positions, forces, work
C -0.172 2.633 -0.753 -0.172 2.633 -0.753 0.001 0.026 -0.008 0.000
Si 0.476 1.106 0.102 0.476 1.106 0.102 -0.026 -0.021 0.028 0.000
C 2.317 0.937 -0.126 2.317 0.937 -0.126 0.018 -0.018 -0.010 0.000
C 0.026 1.089 1.908 0.026 1.089 1.908 0.030 0.010 0.016 0.000
C -0.365 -0.374 -0.722 -0.365 -0.374 -0.722 -0.019 0.036 -0.051 0.000
O 0.119 -1.576 -0.094 0.119 -1.576 -0.094 0.029 -0.129 -0.111 0.000
C -0.504 -2.708 -0.512 -0.504 -2.708 -0.512 -0.058 0.445 0.422 0.000
N -1.881 -2.897 0.128 -1.881 -2.897 0.128 -2.192 2.651 3.282 0.000
O -2.494 -3.877 -0.261 -2.494 -3.877 -0.261 0.370 1.365 0.826 0.000
O -2.335 -1.933 1.123 -2.259 -2.094 0.957 1.951 -4.345 -4.460 0.794
H -1.256 2.711 -0.652 -1.256 2.711 -0.652 0.000 -0.001 0.002 0.000
H 0.265 3.535 -0.322 0.265 3.535 -0.322 0.000 -0.015 0.000 0.000
H 0.066 2.626 -1.817 0.066 2.626 -1.817 0.002 0.000 -0.002 0.000
H 2.587 0.925 -1.183 2.587 0.925 -1.183 -0.001 0.005 0.003 0.000
H 2.674 0.009 0.323 2.674 0.009 0.323 -0.004 0.012 -0.003 0.000
H 2.850 1.764 0.345 2.850 1.764 0.345 0.000 0.004 0.005 0.000
H 0.530 1.891 2.449 0.530 1.891 2.449 -0.006 -0.005 -0.012 0.000
H 0.317 0.140 2.358 0.317 0.140 2.358 -0.017 0.010 -0.003 0.000
H -1.049 1.209 2.049 -1.049 1.209 2.049 -0.002 -0.014 -0.007 0.000
H -1.450 -0.304 -0.602 -1.450 -0.304 -0.602 0.003 -0.025 0.039 0.000
H -0.146 -0.419 -1.796 -0.146 -0.419 -1.796 0.011 -0.003 0.013 0.000
H 0.059 -3.582 -0.195 0.059 -3.582 -0.195 -0.025 -0.010 0.041 0.000
H -0.708 -2.743 -1.583 -0.708 -2.743 -1.583 -0.064 0.023 -0.012 0.000

Sum of the work: 0.794 eV. Energy above the relaxed shape: 1.082 eV